Electron affinities of radicals (computed, gas phase, 298.15 K, from a machine-learned potential, ±0.02 eV)

radical: anion, electron affinity (eV)
- [NH]CC1COC(=O)C1N: [NH-]CC1COC(=O)C1N, 1.459
- NCC1COC(=O)[C]1N: NCC1COC(=O)[C-]1N, 1.241
- [NH]C1C(=O)OCC1CN: [NH-]C1C(=O)OCC1CN, 1.726